**Reaction thermochemistry (calculated, isolated molecules, 298.15 K, ±0.5 kcal/mol)**

reaction: ΔH (kcal/mol) | Gibbs energy of reaction (kcal/mol) | log10 K
- O=C(O)C=CO ⇌ vinyl alcohol (C=CO) + carbon dioxide (O=C=O): 3.7 | -7.6 | 5.5
- O=C(O)C=CO + bromine (BrBr) ⇌ O=C(O)C(Br)C(O)Br: -15.0 | -4.3 | 3.1
- O=C(O)C=CO + water (O) ⇌ O=C(O)C(O)CO: 1.8 | 12.4 | -9.1
- O=C(O)C=CO + hydrogen chloride (Cl) ⇌ O=C(O)C(Cl)CO: 1.5 | 11.3 | -8.3
- C1CCC2ONCC2C1 + chlorine (ClCl) ⇌ ClC1NOC2CCCCC12 + hydrogen chloride (Cl): -31.3 | -30.7 | 22.5
- C1CCC2ONCC2C1 + chlorine (ClCl) ⇌ ClC1CCCC2ONCC12 + hydrogen chloride (Cl): -32.4 | -31.8 | 23.3